**Effects of one substituent, calculated (gas phase, 298.15 K, from a machine-learned potential, ±2 kJ/mol)**

Bond dissociation enthalpy

substituent: molecule; product; bond dissociation enthalpy (kJ/mol)
trifluoromethyl: trifluoromethylcyclohexane (FC(F)(F)C1CCCCC1); FC(F)(F)[C]1CCCCC1 + [H]; 417
carboxy: carboxycyclohexane (O=C(O)C1CCCCC1); O=C(O)[C]1CCCCC1 + [H]; 379
tert-butyl: tert-butylcyclohexane (CC(C)(C)C1CCCCC1); CC(C)(C)[C]1CCCCC1 + [H]; 407
acetamido: acetamidocyclohexane (CC(=O)NC1CCCCC1); CC(=O)N[C]1CCCCC1 + [H]; 399
fluoro: fluorocyclohexane (FC1CCCCC1); F[C]1CCCCC1 + [H]; 411
chloro: chlorocyclohexane (ClC1CCCCC1); Cl[C]1CCCCC1 + [H]; 404
peroxycarboxy: O=C(OO)C1CCCCC1; O=C(OO)[C]1CCCCC1 + [H]; 381
carbamoyl: carbamoylcyclohexane (NC(=O)C1CCCCC1); NC(=O)[C]1CCCCC1 + [H]; 386
methylsulfonyl: methylsulfonylcyclohexane (CS(=O)(=O)C1CCCCC1); CS(=O)(=O)[C]1CCCCC1 + [H]; 407
acetoxy: acetoxycyclohexane (CC(=O)OC1CCCCC1); CC(=O)O[C]1CCCCC1 + [H]; 417
dimethylamino: dimethylaminocyclohexane (CN(C)C1CCCCC1); CN(C)[C]1CCCCC1 + [H]; 385
methyl: methylcyclohexane (CC1CCCCC1); C[C]1CCCCC1 + [H]; 407

Deprotonation enthalpy

substituent: molecule; product; deprotonation enthalpy (kJ/mol)
methyl: CNC(=O)N[SiH3]; CNC(=O)[N-][SiH3]; 1476
allyl: C=CCNC(=O)N[SiH3]; C=CCNC(=O)[N-][SiH3]; 1466
hydroxymethyl: O=C(N[SiH3])NCO; O=C([N-][SiH3])NCO; 1447
cyanomethyl: N#CCNC(=O)N[SiH3]; N#CCNC(=O)[N-][SiH3]; 1428
cyclopropyl: O=C(N[SiH3])NC1CC1; O=C([N-][SiH3])NC1CC1; 1477
methoxymethyl: COCNC(=O)N[SiH3]; COCNC(=O)[N-][SiH3]; 1455
H: NC(=O)N[SiH3]; NC(=O)[N-][SiH3]; 1474

Hydrogenation of the C=C bond with [H][H]

substituent: molecule; product; reaction enthalpy (kJ/mol)
trimethylsilyl: C[Si](C)(C)C1=CC1CF; C[Si](C)(C)C1CC1CF; -199
hydroxy: OC1=CC1CF; OC1CC1CF; -213
4-cyanophenyl: N#Cc1ccc(C2=CC2CF)cc1; N#Cc1ccc(C2CC2CF)cc1; -206
trifluoromethoxy: FCC1C=C1OC(F)(F)F; FCC1CC1OC(F)(F)F; -238
cyclopropyl: FCC1C=C1C1CC1; FCC1CC1C1CC1; -203
H: FCC1C=C1; FCC1CC1; -228